Heats of reaction, calculated (isolated molecules, 298.15 K, ±0.5 kcal/mol):

reaction: reaction enthalpy (kcal/mol); Gibbs energy of reaction (kcal/mol)
COC(=O)CN=C=N + C = CCN=C=N + COC=O: 7.6; 5.5
COCN=C=N + ClCl = COC(Cl)N=C=N + Cl: -32.8; -32.0